Electron affinities of radicals, computed (isolated molecules, 298.15 K, ±0.02 eV)

| radical | anion | electron affinity (eV) |
| --- | --- | --- |
| [C]#Cc1cccc(C(=O)CC(C)(C)C)c1 | [C-]#Cc1cccc(C(=O)CC(C)(C)C)c1 | 3.429 |
| C#Cc1cccc(C(=O)[CH]C(C)(C)C)c1 | C#Cc1cccc(C(=O)[CH-]C(C)(C)C)c1 | 2.246 |
| [NH]Cc1ccc2ccc(N)cc2n1 | [NH-]Cc1ccc2ccc(N)cc2n1 | 1.175 |
| [NH]c1ccc2ccc(CN)nc2c1 | [NH-]c1ccc2ccc(CN)nc2c1 | 2.174 |
| [CH2]C(=O)NCC=C=CC(F)(F)F | [CH2-]C(=O)NCC=C=CC(F)(F)F | 1.931 |
| CC(=O)[N]CC=C=CC(F)(F)F | CC(=O)[N-]CC=C=CC(F)(F)F | 3.202 |
| C=NOC(=O)[CH][SiH3] | C=NOC(=O)[CH-][SiH3] | 2.526 |
| COP(=O)(OC)OCC(C)[O] | COP(=O)(OC)OCC(C)[O-] | 2.555 |